Calculated geometry (gas phase, Å, at the energy minimum):

44
C13H21BN3O4PS
C -3.939 -0.101 0.571
H -1.270 -2.946 -1.064
H -5.013 -0.044 0.390
H -3.907 -2.431 2.023
S 0.352 0.130 0.309
C 1.886 2.976 -3.075
C 1.858 -0.400 -0.465
H 2.165 4.914 -2.247
C 0.074 -3.106 0.575
H -3.326 -2.651 -1.686
H -1.149 -0.550 -1.403
O 0.053 1.471 -0.109
H 2.084 -1.384 -0.055
C -1.917 -1.496 0.478
P 3.324 0.722 -0.292
O 4.583 3.619 1.084
H -5.153 -2.567 0.779
C -4.077 -2.571 0.955
H -3.239 -0.901 -1.955
C -3.399 -1.467 0.146
C -0.873 -0.902 -0.418
O 0.438 -0.175 1.709
C 2.698 2.044 -1.377
H 3.039 0.678 2.067
N 2.161 1.777 -2.606
O 5.231 2.139 2.726
H 1.667 -0.482 -1.537
H 1.435 3.204 -4.025
N 2.250 3.915 -2.192
H -3.762 0.072 1.633
H -1.696 -1.343 1.529
C 0.902 -3.722 1.198
C -3.684 -1.682 -1.337
H 3.947 3.769 0.370
C -0.923 -2.407 -0.193
H 5.018 1.314 3.159
H -3.689 -3.552 0.676
H -3.451 0.699 0.014
N 2.776 3.334 -1.091
H 1.622 -4.260 1.762
B 4.353 2.454 1.729
H -4.760 -1.655 -1.504
H 2.186 2.058 1.390
C 3.127 1.505 1.359
SMILES: C#C[C@H]1[C@H](C(C)(C)C)[C@H]1S(=O)(=O)C[P@](CB(O)O)c1nc[nH]n1

44
C13H21BN3O4PS
C 2.099 0.389 3.740
C 1.531 2.504 1.312
C 0.846 4.858 2.302
H -0.209 -0.880 3.044
C 1.166 3.790 1.843
C 0.545 1.753 0.433
O 0.527 2.156 -2.093
N -1.119 -2.862 -0.511
H -3.817 -1.502 -3.209
H 0.570 5.803 2.698
C 0.880 1.247 1.819
C 0.647 -1.144 2.420
H 2.592 -0.754 0.520
H 2.596 -0.464 4.203
H -3.083 -4.656 -2.212
S 1.124 1.248 -1.152
C 0.391 -0.340 -1.432
C -1.642 -4.041 -0.775
H -3.183 2.260 -3.835
H 0.268 -1.448 1.445
O -4.232 -0.673 -3.483
H 0.716 -1.016 -0.643
H -1.383 -0.671 -3.828
H 2.803 1.222 3.712
H 1.137 -2.009 2.871
H 3.559 0.423 1.389
P -1.461 -0.238 -1.443
H 1.258 0.676 4.371
N -2.523 -3.943 -1.780
C 2.850 -0.394 1.512
H -1.414 -4.968 -0.277
H 0.795 -0.673 -2.390
H 3.359 -1.202 2.040
H -0.439 2.188 0.326
H -1.221 1.039 -3.406
C -1.795 0.131 -3.210
N -2.591 -2.664 -2.212
O -3.849 1.575 -3.826
O 2.549 1.094 -1.129
H 0.036 1.460 2.468
B -3.343 0.348 -3.517
H 2.558 2.395 0.989
C -1.730 -2.041 -1.419
C 1.631 0.023 2.327
SMILES: C#C[C@H]1[C@H](C(C)(C)C)[C@@H]1S(=O)(=O)C[P@@](CB(O)O)c1nc[nH]n1

44
C13H21BN3O4PS
C 1.698 -0.958 -2.652
H -2.990 -1.695 4.098
H 1.426 0.425 0.513
H -0.944 1.700 -2.617
O -1.339 1.085 0.086
O -3.616 0.016 1.555
C -0.903 -3.786 4.730
C -1.563 0.193 3.098
C 0.812 3.574 -1.881
S -0.632 -0.056 -0.451
H 0.067 0.734 -3.689
C 2.068 -0.130 -1.535
H -1.660 -1.699 0.781
H 1.981 3.175 -4.317
H -1.432 1.214 2.738
P -0.100 -0.724 2.477
H 1.258 -2.326 -4.404
H 2.520 1.888 -0.925
H 0.045 3.431 -1.119
H 3.017 -0.417 -1.102
N -0.041 -4.322 3.857
H -1.435 0.210 4.183
C 1.164 2.241 -2.546
C -0.636 -1.319 0.797
B -2.977 -0.399 2.679
O -1.085 -0.647 -1.669
N 0.347 -3.401 2.948
C 1.741 1.348 -1.454
C -0.329 -2.325 3.325
O -3.578 -1.378 3.403
N -1.115 -2.519 4.431
H -3.088 0.636 1.041
H 0.429 4.273 -2.625
C 2.289 2.452 -3.562
H 2.537 1.516 -4.063
C 1.486 -1.692 -3.584
C -0.076 1.726 -3.271
H 0.041 -2.108 0.465
H 3.190 2.832 -3.077
H -1.348 -4.335 5.540
H 1.688 4.026 -1.412
H 0.316 -5.259 3.810
C 1.068 0.386 -0.509
H -0.299 2.414 -4.088
SMILES: C#C[C@H]1[C@@H](C(C)(C)C)[C@H]1S(=O)(=O)C[P@@](CB(O)O)c1nc[nH]n1

47
C16H24N2O4S
O 1.653 -4.124 0.994
H -1.793 -2.265 0.314
H 1.370 1.902 2.420
C -0.234 1.665 0.264
H -0.279 1.390 -1.872
O -1.851 0.243 1.455
S 1.112 3.886 -1.909
C -0.781 1.994 -1.107
C 2.004 -1.715 2.770
H 2.554 0.828 1.679
C 2.655 -1.945 3.758
H -1.405 -4.728 1.465
N -0.492 -0.703 -0.278
C 0.046 -2.410 1.414
H 3.246 -2.163 4.613
N 1.212 1.779 0.347
C 1.516 1.153 1.641
H -0.847 -2.612 -1.978
H -0.473 2.714 -4.072
O -2.171 1.678 -1.068
H -1.147 -0.458 -1.011
O -1.444 3.782 -2.573
H -0.670 2.370 0.980
C -0.416 -4.885 1.899
H 0.075 0.001 2.819
C -0.593 0.255 0.792
C -0.731 -2.099 0.102
H -0.595 -4.008 -0.934
C -0.617 3.467 -1.463
H -0.960 4.085 -0.634
H 1.346 4.297 -4.258
H -2.484 0.627 0.837
C -0.328 -2.962 -1.085
H 0.388 5.584 -3.483
H 0.744 -2.900 -1.260
H -0.519 -4.776 2.980
H -2.582 2.177 -1.782
H -0.650 -2.299 2.249
H 1.795 -1.373 0.720
H 1.614 1.211 -0.393
H -1.328 4.205 -4.545
C 0.575 4.513 -3.522
C -0.700 3.745 -3.787
C 0.523 -0.014 1.826
H -0.050 -5.880 1.664
C 1.168 -1.389 1.614
C 0.548 -3.842 1.400
SMILES: C#C[C@H]1[C@H](C(C)=O)[C@H](C)N[C@]2(O)[C@H]([C@@H](O)[C@@H]3OCCS3)NC[C@H]12

47
C16H24N2O4S
C 0.200 3.348 -4.117
H 0.057 -0.054 3.300
H -1.285 -5.605 2.939
O 0.832 -0.859 -1.344
C -1.022 -0.919 1.944
H -2.074 0.875 -3.325
C -0.805 -4.678 2.636
C 2.511 1.762 -1.404
H 0.736 -4.266 4.126
C 3.608 1.630 -1.891
H -2.525 2.515 -2.829
H -3.277 1.122 -2.052
H -1.468 -0.560 -1.540
C 0.058 -1.213 0.894
H 1.625 -1.437 2.241
O -0.712 0.189 2.778
H 1.136 2.964 -0.425
H 1.950 0.896 2.095
H -0.030 -4.884 1.901
C -0.001 3.276 -2.630
H 0.065 1.471 0.910
O -0.247 4.257 -1.960
C 1.174 1.958 -0.847
H 2.846 0.386 0.664
H 1.214 3.016 -4.349
H -1.939 -0.649 1.419
H -0.936 -3.960 4.669
C 0.115 1.907 -1.983
C -1.305 -2.121 2.831
H -0.482 2.661 -4.619
H 4.574 1.508 -2.312
C -1.255 1.473 -1.419
H 1.586 -1.282 -0.916
O -0.090 -2.569 3.394
C 0.784 0.969 0.264
C 1.871 0.355 1.150
N 1.448 -1.054 1.326
C 0.063 -0.250 -0.301
S -2.047 -3.554 1.943
H -1.518 2.181 -0.629
C -0.246 -3.911 3.822
C -2.347 1.502 -2.473
H -1.996 -1.822 3.623
H 0.046 4.362 -4.473
N -1.210 0.123 -0.838
H 0.425 1.168 -2.722
H -0.107 -2.228 0.529
SMILES: C#C[C@H]1[C@H](C(C)=O)[C@@H](C)N[C@@]2(O)[C@H]1CN[C@H]2[C@H](O)[C@@H]1OCCS1